Reaction enthalpies from bond strengths (calculated, isolated molecules, 298.15 K, bond dissociation enthalpies in kcal/mol, ±0.5 kcal/mol):

O=CNNc1nnon1 + Cl → O=CCl + NNc1nnon1
Broken: C-N in O=CNNc1nnon1 76.4, Cl-H in Cl 103.0
Formed: C-Cl in O=CCl 82.9, N-H in NNc1nnon1 84.6
ΔH = 179.4 - 167.5 = 11.9 kcal/mol